Isomers of C8H12ClNO3 (calculated, gas phase, 298.15 K, machine-learned potential, ±1 kJ/mol)

isomer: enthalpy above the lowest of these (kJ/mol)
COCC(=O)[C@@]1(Cl)C[C@H](C(N)=O)C1: 0.0
COCC(=O)[C@@]1(Cl)C[C@@H](C(N)=O)C1: 2.9